# Conformers (computed, isolated molecules, atoms numbered as in the SMILES, hydrogens last, from a machine-learned potential, ±0.1 kcal/mol)

## O=CC[C@H](O)Cl

conformer: shape, energy above the lowest (kcal/mol)
- 1: O1-C2-C3-C4 -20°; C2-C3-C4-O5 54°; C3-C4-O5-H11 -51°; hydrogen bond O5-H···O1 1.97 Å, 0.00
- 2: O1-C2-C3-C4 -15°; C2-C3-C4-O5 -74°; C3-C4-O5-H11 169°, 1.69
- 3: O1-C2-C3-C4 14°; C2-C3-C4-O5 -167°; C3-C4-O5-H11 179°, 1.95
- 4: O1-C2-C3-C4 5°; C2-C3-C4-O5 -62°; C3-C4-O5-H11 67°; hydrogen bond O5-H···O1 2.12 Å, 2.45
- 5: O1-C2-C3-C4 104°; C2-C3-C4-O5 180°; C3-C4-O5-H11 177°, 2.58

## O=CC[C@H](O)S

- 1: O1-C2-C3-C4 -7°; C2-C3-C4-O5 59°; C3-C4-O5-H11 -62°; C3-C4-S6-H12 59°; hydrogen bond O5-H···O1 2.14 Å, 0.00
- 2: O1-C2-C3-C4 -13°; C2-C3-C4-O5 55°; C3-C4-O5-H11 -58°; C3-C4-S6-H12 -174°; hydrogen bond O5-H···O1 2.04 Å, 0.30
- 3: O1-C2-C3-C4 -20°; C2-C3-C4-O5 -72°; C3-C4-O5-H11 178°; C3-C4-S6-H12 57°, 1.13
- 4: O1-C2-C3-C4 13°; C2-C3-C4-O5 -164°; C3-C4-O5-H11 -174°; C3-C4-S6-H12 63°, 1.14
- 5: O1-C2-C3-C4 -140°; C2-C3-C4-O5 -176°; C3-C4-O5-H11 -170°; C3-C4-S6-H12 52°, 1.59